**Conformers, computed (isolated molecules, atoms numbered as in the SMILES, hydrogens last, from a machine-learned potential, ±0.004 eV)**

**CC#C/C=C/c1cccc(CO)c1**

conformer  shape                                                         ΔE (eV)
1          C4-C5-C6-C7 174°; C9-C10-C11-O12 50°; C10-C11-O12-H24 55°     0.000
2          C4-C5-C6-C7 -7°; C9-C10-C11-O12 10°; C10-C11-O12-H24 -177°    0.042
3          C4-C5-C6-C7 -7°; C9-C10-C11-O12 173°; C10-C11-O12-H24 177°    0.043
4          C4-C5-C6-C7 1°; C9-C10-C11-O12 159°; C10-C11-O12-H24 175°     0.043
5          C4-C5-C6-C7 -179°; C9-C10-C11-O12 -28°; C10-C11-O12-H24 174°  0.045

**NC[C@@H](NC(=O)c1ccccc1)[N+](=O)[O-]**

conformer  shape                                                                                     ΔE (eV)
1          H16-N1-C2-C3 -74°; N1-C2-C3-N4 -48°; C2-C3-N4-C5 -173°; C3-N4-C5-O6 8°; N4-C5-C7-C8 -17°  0.000
2          H16-N1-C2-C3 -55°; N1-C2-C3-N4 -54°; C2-C3-N4-C5 -168°; C3-N4-C5-O6 9°; N4-C5-C7-C8 160°  0.121
3          H16-N1-C2-C3 -64°; N1-C2-C3-N4 173°; C2-C3-N4-C5 -92°; C3-N4-C5-O6 4°; N4-C5-C7-C8 -17°   0.172
4          H16-N1-C2-C3 173°; N1-C2-C3-N4 67°; C2-C3-N4-C5 -153°; C3-N4-C5-O6 15°; N4-C5-C7-C8 31°   0.177
5          H16-N1-C2-C3 78°; N1-C2-C3-N4 152°; C2-C3-N4-C5 62°; C3-N4-C5-O6 -9°; N4-C5-C7-C8 -160°   0.209